# Computed isomers of C7H13NO2 (isolated molecules, 298.15 K, from a machine-learned potential, ±0.8 kJ/mol)

| isomer | relative enthalpy (kJ/mol) |
| --- | --- |
| CC(=O)C[C@H](N)C[C@@H]1CO1 | 0.0 |
| CC(=O)C[C@H](N)C[C@H]1CO1 | 0.5 |